Molecules relaxed and distorted, computed positions (Å). Atoms in the order of the SMILES, hydrogens last

## CC(C)(C)CC(=S)CC#N

Relaxed:
23
positions
C 0.883 0.561 1.979
C 0.565 0.519 0.486
C 1.398 -0.582 -0.168
C 0.915 1.864 -0.142
C -0.957 0.239 0.372
C -1.482 0.028 -1.018
S -2.080 1.228 -1.929
C -1.419 -1.376 -1.609
C -1.602 -2.444 -0.626
N -1.741 -3.273 0.166
H 1.935 0.803 2.135
H 0.682 -0.402 2.449
H 0.284 1.319 2.484
H 1.306 -0.562 -1.255
H 2.452 -0.434 0.066
H 1.110 -1.571 0.193
H 0.698 1.880 -1.210
H 1.978 2.067 -0.011
H 0.352 2.672 0.327
H -1.482 1.090 0.803
H -1.183 -0.642 0.977
H -0.444 -1.515 -2.076
H -2.169 -1.469 -2.391

567 meV higher:
23
positions
C 0.883 0.561 1.979
C 0.565 0.519 0.486
C 1.398 -0.582 -0.168
C 0.889 1.866 -0.270
C -0.957 0.239 0.372
C -1.482 0.028 -1.018
S -2.080 1.228 -1.929
C -1.419 -1.376 -1.609
C -1.602 -2.444 -0.626
N -1.741 -3.273 0.166
H 1.935 0.803 2.135
H 0.682 -0.402 2.449
H 0.284 1.319 2.484
H 1.306 -0.562 -1.255
H 2.452 -0.434 0.066
H 1.110 -1.571 0.193
H 0.698 1.880 -1.210
H 1.978 2.067 -0.011
H 0.352 2.672 0.327
H -1.482 1.090 0.803
H -1.183 -0.642 0.977
H -0.444 -1.515 -2.076
H -2.169 -1.469 -2.391

## Nc1ccc(BCC2CCC2)cc1

Relaxed:
29
positions
N -2.840 2.503 -3.431
C -1.944 1.662 -2.795
C -1.085 2.157 -1.807
C -0.228 1.301 -1.139
C -0.184 -0.078 -1.415
B 0.744 -1.055 -0.682
C 1.757 -0.673 0.452
C 1.349 -1.318 1.774
C 0.091 -0.788 2.504
C 0.824 -1.032 3.841
C 2.154 -1.004 3.056
C -1.063 -0.547 -2.410
C -1.924 0.293 -3.090
H -2.601 3.479 -3.428
H -3.179 2.186 -4.323
H -1.103 3.212 -1.569
H 0.427 1.711 -0.382
H 0.657 -2.216 -0.977
H 1.867 0.404 0.608
H 2.747 -1.059 0.178
H 1.266 -2.401 1.655
H -0.858 -1.292 2.331
H -0.033 0.279 2.315
H 0.616 -2.029 4.228
H 0.687 -0.306 4.639
H 2.560 0.007 3.010
H 2.944 -1.694 3.347
H -1.059 -1.604 -2.648
H -2.591 -0.098 -3.848

7277 meV higher:
29
positions
N -2.851 2.549 -3.464
C -1.960 1.608 -2.696
C -1.126 2.339 -1.806
C -0.191 1.166 -1.228
C -0.136 -0.161 -1.619
B 0.665 -1.036 -0.738
C 1.687 -0.557 0.476
C 1.202 -1.223 1.727
C 0.100 -0.884 2.668
C 0.728 -1.087 3.958
C 2.193 -1.089 3.007
C -1.060 -0.576 -2.489
C -1.906 0.354 -3.197
H -2.528 3.466 -3.430
H -3.122 2.077 -4.183
H -1.053 3.190 -1.567
H 0.608 1.739 -0.635
H 0.574 -2.250 -0.825
H 1.903 0.496 0.530
H 2.731 -1.041 0.199
H 1.308 -2.370 1.686
H -0.741 -1.415 2.327
H 0.012 0.202 2.415
H 0.469 -1.930 4.239
H 0.773 -0.211 4.610
H 2.503 -0.099 2.982
H 2.868 -1.742 3.396
H -0.986 -1.647 -2.471
H -2.614 -0.068 -3.653

## O=C(O)[C@@H]1NC(=O)[C@@H]1Oc1ccccc1

Relaxed:
24
positions
O 2.701 -2.138 -1.488
C 1.523 -2.348 -1.412
O 0.975 -3.340 -0.696
C 0.457 -1.557 -2.130
N 0.972 -0.534 -3.022
C 0.610 0.533 -2.243
O 0.810 1.713 -2.319
C -0.151 -0.411 -1.268
O 0.284 -0.462 0.056
C -0.292 0.427 0.933
C -0.298 0.043 2.270
C -0.842 0.894 3.221
C -1.384 2.119 2.840
C -1.368 2.489 1.503
C -0.816 1.651 0.536
H 1.699 -3.786 -0.238
H -0.271 -2.234 -2.574
H 1.689 -0.603 -3.725
H -1.237 -0.330 -1.334
H 0.121 -0.915 2.541
H -0.846 0.598 4.260
H -1.809 2.779 3.583
H -1.773 3.445 1.200
H -0.753 1.971 -0.494

332 meV higher:
24
positions
O 2.698 -2.152 -1.459
C 1.509 -2.341 -1.402
O 0.972 -3.361 -0.674
C 0.441 -1.559 -2.160
N 0.949 -0.515 -3.040
C 0.588 0.510 -2.234
O 0.824 1.717 -2.326
C -0.129 -0.415 -1.254
O 0.291 -0.470 0.092
C -0.298 0.417 0.939
C -0.280 0.059 2.265
C -0.787 0.929 3.250
C -1.412 2.156 2.849
C -1.378 2.484 1.491
C -0.796 1.673 0.535
H 1.681 -3.781 -0.209
H -0.237 -2.252 -2.578
H 1.683 -0.587 -3.742
H -1.229 -0.350 -1.352
H 0.147 -0.886 2.562
H -0.879 0.562 4.248
H -1.825 2.807 3.596
H -1.802 3.454 1.189
H -0.752 1.954 -0.488

## Cc1ccc([C@@](C)(O)C#N)cc1

1539 meV higher:
23
positions
C 1.089 -3.502 -0.253
C 0.694 -2.117 -0.192
C 0.853 -1.190 -1.209
C 0.569 0.198 -1.063
C -0.021 0.655 0.044
C -0.489 2.033 0.257
C -1.919 2.221 0.077
O -0.220 2.541 1.610
C 0.255 2.977 -0.770
N 0.778 3.611 -1.510
C -0.254 -0.275 1.198
C 0.129 -1.595 0.959
H 0.745 -3.982 -1.164
H 2.113 -3.567 -0.298
H 0.731 -4.102 0.506
H 1.335 -1.453 -2.070
H 0.685 0.881 -1.898
H -2.552 1.645 0.750
H -2.305 3.215 0.270
H -2.225 1.867 -0.923
H 0.738 2.397 1.760
H -0.703 0.062 1.999
H -0.118 -2.269 1.851

Relaxed:
23
positions
C 1.083 -3.528 -0.290
C 0.681 -2.086 -0.154
C 0.896 -1.188 -1.199
C 0.550 0.152 -1.079
C -0.027 0.624 0.096
C -0.468 2.070 0.265
C -1.974 2.212 0.077
O -0.195 2.552 1.571
C 0.221 2.933 -0.725
N 0.759 3.606 -1.498
C -0.252 -0.266 1.144
C 0.101 -1.603 1.018
H 0.703 -3.953 -1.217
H 2.169 -3.627 -0.304
H 0.703 -4.121 0.539
H 1.346 -1.540 -2.119
H 0.740 0.829 -1.901
H -2.473 1.579 0.807
H -2.269 3.248 0.232
H -2.259 1.898 -0.924
H 0.736 2.399 1.758
H -0.697 0.093 2.062
H -0.077 -2.281 1.842